## Calculated isomers of C6H8O3 (isolated molecules, 298.15 K, from a machine-learned potential, ±0.8 kJ/mol)

isomer: enthalpy above the lowest of these (kJ/mol)
O=C/C=C/[C@H](O)[C@H]1CO1: 0
O=C/C=C/[C@H](O)[C@@H]1CO1: 3
O=C/C=C\[C@H](O)[C@H]1CO1: 8
O=C/C=C\[C@H](O)[C@@H]1CO1: 11